Heats of reaction (computed, gas phase, 298.15 K, ±2 kJ/mol)

| reaction | type | ΔH (kJ/mol) |
| --- | --- | --- |
| COCCC(N)=O + methane (C) → CCC(N)=O + dimethyl ether (COC) | exchange of groups with methane | 29.4 |
| COCCC(N)=O + water (O) → COCCC(=O)O + ammonia (N) | hydrolysis of the C(=O)-N bond | 9.2 |
| COCCC1CC1 + hydrogen ([H][H]) → CCCCCOC | opening of the three-membered ring with hydrogen | -150.6 |
| COCCC1CC1 + hydrogen ([H][H]) → COCCC(C)C | opening of the three-membered ring with hydrogen | -156.6 |
| COCCCC(C)(C)C + chlorine (ClCl) → COCCC(Cl)C(C)(C)C + hydrogen chloride (Cl) | chlorination of a saturated carbon | -132.9 |
| COCCCC(C)(C)C + methane (C) → isobutane (CC(C)C) + CCCCOC | exchange of groups with methane | 17.9 |
| COCCCC(C)=O + hydrogen cyanide (C#N) → COCCCC(C)(O)C#N | addition of hydrogen cyanide to the carbonyl group | -55.1 |
| COCCCC(C)=O + methylamine (CN) → CN=C(C)CCCOC + water (O) | imine formation with methylamine | 3.3 |